## Heats of reaction (calculated, gas phase, 298.15 K, from a machine-learned potential, ±3 kJ/mol)

reaction: type; reaction enthalpy (kJ/mol)
C#CCCC(C)SC + OO (hydrogen peroxide) → C#CCCC(C)S(C)=O + O (water): oxidation of the sulfur atom with hydrogen peroxide; -217
C#CCCC(C)SC + [H][H] (hydrogen) → C=CCCC(C)SC: hydrogenation of the C#C bond to C=C; -166
C#CCCC(C)SC + C (methane) → C#CCCCSC + CC (ethane): exchange of groups with methane; 18
C#CCCC(C)SC + ClCl (chlorine) → C#CCCC(C)SCCl + Cl (hydrogen chloride): chlorination of a saturated carbon; -117
C#CCCC(C)SC + ClCl (chlorine) → C#CCCC(C)(Cl)SC + Cl (hydrogen chloride): chlorination of a saturated carbon; -129
CCCC=Cc1cccc(C2CC2)c1 + [H][H] (hydrogen) → CCCC=Cc1cccc(C(C)C)c1: opening of the three-membered ring with hydrogen; -153
CCCC=Cc1cccc(C2CC2)c1 + C (methane) → CC (ethane) + CCC=Cc1cccc(C2CC2)c1: exchange of groups with methane; 12
CCCC=Cc1cccc(C2CC2)c1 + O[N+](=O)[O-] (nitric acid) → CCCC=Cc1cccc(C2CC2)c1[N+](=O)[O-] + O (water): nitration of the aromatic ring with nitric acid; -112
CCCC=Cc1cccc(C2CC2)c1 + ClCl (chlorine) → CCCC=Cc1cccc(C2(Cl)CC2)c1 + Cl (hydrogen chloride): chlorination of a saturated carbon; -119
CCCC=Cc1cccc(C2CC2)c1 + [H][H] (hydrogen) → CCCCCc1cccc(C2CC2)c1: hydrogenation of the C=C bond; -105
CCCC=Cc1cccc(C2CC2)c1 + ClCl (chlorine) → CCC(Cl)C=Cc1cccc(C2CC2)c1 + Cl (hydrogen chloride): chlorination of a saturated carbon; -127
CCCC=Cc1cccc(C2CC2)c1 + C=CC=C (1,3-butadiene) → CCCC1CC=CCC1c1cccc(C2CC2)c1: Diels-Alder reaction with 1,3-butadiene; -154
CCCC=Cc1cccc(C2CC2)c1 + Cl (hydrogen chloride) → CCCCC(Cl)c1cccc(C2CC2)c1: addition of hydrogen chloride to the C=C bond; -49
CN(C)c1cc(N)cc(C#N)c1 + O[N+](=O)[O-] (nitric acid) → CN(C)c1cc(N)cc(C#N)c1[N+](=O)[O-] + O (water): nitration of the aromatic ring with nitric acid; -86
CN(C)c1cc(N)cc(C#N)c1 + C (methane) → C#N (hydrogen cyanide) + Cc1cc(N)cc(N(C)C)c1: exchange of groups with methane; 44
CN(C)c1cc(N)cc(C#N)c1 + O (water) → CN(C)c1cc(N)cc(C(N)=O)c1: addition of water to the C≡N bond; -70
CN(C)c1cc(N)cc(C#N)c1 + ClCl (chlorine) → CN(C)c1cc(N)c(Cl)c(C#N)c1 + Cl (hydrogen chloride): chlorination of the aromatic ring; -118
CN(C)c1cc(N)cc(C#N)c1 + ClCl (chlorine) → CN(C)c1cc(N)cc(C#N)c1Cl + Cl (hydrogen chloride): chlorination of the aromatic ring; -102
CN(C)c1cc(N)cc(C#N)c1 + ClCl (chlorine) → CN(CCl)c1cc(N)cc(C#N)c1 + Cl (hydrogen chloride): chlorination of a saturated carbon; -137
CN(C)c1cc(N)cc(C#N)c1 + O[N+](=O)[O-] (nitric acid) → CN(C)c1cc(N)c([N+](=O)[O-])c(C#N)c1 + O (water): nitration of the aromatic ring with nitric acid; -115
C#CCCC(CN)CCO + ClCl (chlorine) → C#CC(Cl)CC(CN)CCO + Cl (hydrogen chloride): chlorination of a saturated carbon; -100
C#CCCC(CN)CCO + C (methane) → C#C (acetylene) + CCCC(CN)CCO: exchange of groups with methane; 39
C#CCCC(CN)CCO → C#CCCC(CN)CC=O + [H][H] (hydrogen): loss of hydrogen from the alcohol; 75
C#CCCC(CN)CCO → C#CCCC(C=C)CN + O (water): loss of water; 38
C#CCCC(CN)CCO + C (methane) → C#CCCCCN + CCCO (1-propanol): exchange of groups with methane; 24
C#CCCC(CN)CCO + ClCl (chlorine) → C#CCCC(CN)CC(O)Cl + Cl (hydrogen chloride): chlorination of a saturated carbon; -144
C#CCCC(CN)CCO + [H][H] (hydrogen) → C=CCCC(CN)CCO: hydrogenation of the C#C bond to C=C; -167